# Conformers (computed, isolated molecules, atoms numbered as in the SMILES, hydrogens last, machine-learned potential, ±0.4 kJ/mol)

## Cc1ccc(CO[SiH2]c2ccncc2)cc1

conformer: shape | ΔE (kJ/mol)
1: C4-C5-C6-O7 66°; C5-C6-O7-Si8 51°; C6-O7-Si8-C9 -76°; O7-Si8-C9-C10 114° | 0.0
2: C4-C5-C6-O7 99°; C5-C6-O7-Si8 -68°; C6-O7-Si8-C9 70°; O7-Si8-C9-C10 42° | 1.4
3: C4-C5-C6-O7 100°; C5-C6-O7-Si8 -69°; C6-O7-Si8-C9 69°; O7-Si8-C9-C10 -135° | 1.7
4: C4-C5-C6-O7 -112°; C5-C6-O7-Si8 52°; C6-O7-Si8-C9 48°; O7-Si8-C9-C10 -121° | 5.4
5: C4-C5-C6-O7 67°; C5-C6-O7-Si8 52°; C6-O7-Si8-C9 49°; O7-Si8-C9-C10 58° | 5.5

## CC(=O)NC[C@@H](C)Br

1: C1-C2-N4-C5 172°; C2-N4-C5-C6 -77°; N4-C5-C6-C7 176° | 0.0
2: C1-C2-N4-C5 175°; C2-N4-C5-C6 -78°; N4-C5-C6-C7 176° | 0.7
3: C1-C2-N4-C5 -176°; C2-N4-C5-C6 98°; N4-C5-C6-C7 -58° | 0.8
4: C1-C2-N4-C5 -178°; C2-N4-C5-C6 98°; N4-C5-C6-C7 -59° | 1.5
5: C1-C2-N4-C5 178°; C2-N4-C5-C6 78°; N4-C5-C6-C7 61° | 6.8

18
CC(=O)NC[C@@H](C)Br conformer 1, 0.0 kJ/mol
C 0.222 2.931 0.872
C 0.509 1.452 0.826
O 1.641 1.004 0.889
N -0.580 0.642 0.709
C -0.410 -0.774 0.493
C -0.025 -1.134 -0.931
C 0.238 -2.612 -1.098
Br -1.475 -0.584 -2.135
H 0.808 3.373 1.673
H 0.549 3.375 -0.067
H -0.832 3.154 1.023
H -1.463 1.057 0.474
H 0.394 -1.113 1.147
H -1.329 -1.288 0.770
H 0.825 -0.535 -1.244
H 0.485 -2.852 -2.129
H -0.635 -3.196 -0.807
H 1.078 -2.898 -0.463

18
CC(=O)NC[C@@H](C)Br conformer 2, 0.7 kJ/mol
C 1.691 2.396 0.931
C 1.334 0.970 0.599
O 2.130 0.179 0.123
N 0.058 0.607 0.914
C -0.441 -0.694 0.543
C -0.839 -0.804 -0.918
C -1.276 -2.201 -1.291
Br -2.305 0.455 -1.269
H 0.922 3.087 0.589
H 1.791 2.506 2.010
H 2.637 2.640 0.460
H -0.611 1.333 1.100
H -1.289 -0.945 1.178
H 0.357 -1.415 0.720
H -0.026 -0.452 -1.548
H -1.568 -2.255 -2.337
H -2.120 -2.517 -0.680
H -0.446 -2.890 -1.125

18
CC(=O)NC[C@@H](C)Br conformer 3, 0.8 kJ/mol
C -1.419 0.212 -2.318
C -0.733 -0.549 -1.211
O 0.012 -1.487 -1.433
N -0.996 -0.106 0.050
C -0.347 -0.672 1.206
C 0.844 0.137 1.694
C 1.927 0.327 0.658
Br 0.203 1.896 2.299
H -1.766 -0.499 -3.062
H -2.253 0.815 -1.966
H -0.688 0.864 -2.793
H -1.544 0.727 0.169
H 0.011 -1.659 0.912
H -1.071 -0.783 2.011
H 1.236 -0.319 2.600
H 1.539 0.848 -0.215
H 2.757 0.899 1.065
H 2.286 -0.651 0.334

18
CC(=O)NC[C@@H](C)Br conformer 4, 1.5 kJ/mol
C 2.599 -0.709 0.473
C 1.370 -0.541 -0.386
O 1.002 -1.382 -1.187
N 0.716 0.642 -0.214
C -0.506 0.950 -0.912
C -1.758 0.711 -0.082
C -1.913 -0.711 0.403
Br -1.727 1.928 1.464
H 3.382 -0.034 0.130
H 2.948 -1.731 0.388
H 2.386 -0.478 1.516
H 0.998 1.246 0.538
H -0.482 1.984 -1.251
H -0.547 0.294 -1.782
H -2.628 1.037 -0.647
H -1.933 -1.381 -0.458
H -1.074 -0.997 1.033
H -2.832 -0.828 0.972

## C[C@@H](CC#N)C(F)(F)F

1: C1-C2-C3-C4 -63°; C1-C2-C6-F7 58° | 0.0
2: C1-C2-C3-C4 52°; C1-C2-C6-F7 -179° | 5.7
3: C1-C2-C3-C4 -164°; C1-C2-C6-F7 -61° | 7.9

15
C[C@@H](CC#N)C(F)(F)F conformer 1, 0.0 kJ/mol
C 0.393 0.720 -1.217
C -0.396 0.073 -0.088
C 0.369 -1.087 0.563
C 0.608 -2.158 -0.402
N 0.782 -2.989 -1.186
C -0.745 1.089 0.977
F -1.441 2.109 0.470
F 0.350 1.600 1.556
F -1.487 0.547 1.951
H 1.331 1.128 -0.844
H -0.176 1.522 -1.679
H 0.621 -0.023 -1.979
H -1.351 -0.299 -0.463
H 1.330 -0.736 0.938
H -0.188 -1.497 1.403

15
C[C@@H](CC#N)C(F)(F)F conformer 2, 5.7 kJ/mol
C 0.596 0.876 -1.081
C -0.062 0.533 0.247
C -1.312 -0.340 0.079
C -1.088 -1.541 -0.728
N -0.918 -2.476 -1.385
C 0.931 -0.103 1.197
F 0.355 -0.422 2.365
F 1.934 0.739 1.471
F 1.470 -1.219 0.703
H 1.453 1.528 -0.933
H 0.927 -0.026 -1.592
H -0.118 1.389 -1.723
H -0.380 1.447 0.750
H -2.079 0.252 -0.420
H -1.707 -0.637 1.048

15
C[C@@H](CC#N)C(F)(F)F conformer 3, 7.9 kJ/mol
C 0.824 -0.208 1.446
C -0.158 -0.257 0.282
C -0.453 1.160 -0.225
C -1.639 1.259 -1.075
N -2.593 1.350 -1.721
C 0.390 -1.127 -0.830
F 1.545 -0.643 -1.309
F -0.455 -1.221 -1.857
F 0.632 -2.368 -0.396
H 0.394 0.366 2.263
H 1.047 -1.208 1.810
H 1.757 0.266 1.145
H -1.089 -0.728 0.599
H 0.407 1.552 -0.768
H -0.612 1.807 0.636

## C=C[C@@H](C=O)OC(=O)CCCl

1: C1-C2-C3-C4 105°; C2-C3-C4-O5 112°; C2-C3-O6-C7 170°; C3-O6-C7-O8 -7°; O6-C7-C9-C10 152° | 0.0
2: C1-C2-C3-C4 105°; C2-C3-C4-O5 112°; C2-C3-O6-C7 170°; C3-O6-C7-O8 -6°; O6-C7-C9-C10 -176° | 0.5
3: C1-C2-C3-C4 -119°; C2-C3-C4-O5 121°; C2-C3-O6-C7 165°; C3-O6-C7-O8 -6°; O6-C7-C9-C10 149° | 2.0
4: C1-C2-C3-C4 106°; C2-C3-C4-O5 114°; C2-C3-O6-C7 169°; C3-O6-C7-O8 -9°; O6-C7-C9-C10 -84° | 2.2
5: C1-C2-C3-C4 -118°; C2-C3-C4-O5 122°; C2-C3-O6-C7 166°; C3-O6-C7-O8 -10°; O6-C7-C9-C10 -82° | 4.1

## OCC[C@@H]1CCCOC[C@@]1(F)Cl

1: H13-O1-C2-C3 -179°; O1-C2-C3-C4 59°; C2-C3-C4-C5 -91° | 0.0
2: H13-O1-C2-C3 -60°; O1-C2-C3-C4 179°; C2-C3-C4-C5 -78° | 3.8
3: H13-O1-C2-C3 82°; O1-C2-C3-C4 -57°; C2-C3-C4-C5 74° | 5.6
4: H13-O1-C2-C3 -62°; O1-C2-C3-C4 179°; C2-C3-C4-C5 -80° | 6.9
5: H13-O1-C2-C3 70°; O1-C2-C3-C4 169°; C2-C3-C4-C5 -176° | 7.9

## O=C(/C=C\O)COc1ccccc1

1: O1-C2-C3-C4 0°; C3-C4-O5-H16 0°; O1-C2-C6-O7 162°; C2-C6-O7-C8 -73°; C6-O7-C8-C9 1°; hydrogen bond O5-H···O1 1.69 Å | 0.0
2: O1-C2-C3-C4 0°; C3-C4-O5-H16 0°; O1-C2-C6-O7 179°; C2-C6-O7-C8 -180°; C6-O7-C8-C9 0°; hydrogen bond O5-H···O1 1.68 Å | 2.2
3: O1-C2-C3-C4 0°; C3-C4-O5-H16 0°; O1-C2-C6-O7 4°; C2-C6-O7-C8 75°; C6-O7-C8-C9 -1°; hydrogen bond O5-H···O1 1.70 Å | 8.8
4: O1-C2-C3-C4 0°; C3-C4-O5-H16 0°; O1-C2-C6-O7 -1°; C2-C6-O7-C8 180°; C6-O7-C8-C9 0°; hydrogen bond O5-H···O1 1.71 Å | 12.4